# Computed geometry (gas phase, Å, at the energy minimum)

39
C11H22NO4P
C 1.080 0.042 -1.678
H 2.082 2.845 -1.431
H 1.159 -1.611 2.042
O -3.738 -1.799 0.201
H -1.736 0.324 0.260
C -0.978 -0.344 -0.155
H -1.433 -2.540 2.531
C 0.368 0.609 -2.903
H 0.100 -0.246 2.444
O 2.851 2.691 1.626
P 0.054 2.227 -0.211
H -1.355 -0.704 -1.112
C 0.373 0.382 -0.352
H -2.558 -3.483 0.500
H 0.918 0.336 -3.804
H 1.688 3.997 -0.127
H -1.148 1.965 1.865
C -2.956 -2.625 1.053
H 1.890 -1.658 -2.722
H 0.281 1.694 -2.878
C 1.280 -1.462 -1.840
H 0.329 -1.980 -1.982
O 3.638 1.619 -0.088
H 1.788 -1.887 -0.977
H -0.224 3.462 1.832
C 1.754 2.946 -0.401
C -0.675 -1.469 0.843
H -0.641 0.204 -3.000
C -1.826 -1.885 1.748
N 2.837 2.369 0.447
H 0.612 1.937 2.169
C 0.483 -0.865 1.626
H 2.073 0.490 -1.608
H -0.309 -2.343 0.299
H -3.206 -1.553 -0.557
H -3.653 -3.008 1.795
C -0.186 2.400 1.595
H -2.239 -1.002 2.245
O 1.224 -0.075 0.708
SMILES: CC(C)[C@@]1([P@@](C)C[N+](=O)[O-])C[C@H](CCO)CO1

39
C11H22NO4P
H -0.364 1.517 -2.784
C 1.594 2.503 1.490
P 0.409 1.112 1.654
H -0.870 -1.002 0.702
C 1.646 -0.280 1.774
C -0.072 0.829 -0.140
H -1.345 -3.018 0.640
H 0.019 -3.187 -2.078
O 1.089 0.523 -0.930
H -1.469 2.877 -2.579
C -0.695 2.112 -0.721
H 2.660 0.093 1.676
C -0.977 -0.413 -0.209
O 0.935 -1.960 3.223
H 1.632 -1.480 -0.971
N 1.551 -0.902 3.120
H 0.665 -3.136 1.472
C 0.992 -0.780 -1.509
H -1.687 -2.952 -1.772
C -1.834 2.668 0.129
C -1.161 1.919 -2.161
H 1.340 -0.710 -2.540
H -1.520 2.922 1.140
H 0.116 2.846 -0.739
H -2.651 1.950 0.211
O 2.063 -0.308 4.052
H -2.233 3.570 -0.335
O 0.719 -3.132 0.511
H -2.021 1.249 -2.211
H 1.051 3.442 1.388
H -0.979 -0.814 -2.309
C -0.568 -3.387 -0.034
H 1.443 -1.066 1.057
H -2.028 -0.139 -0.290
H -0.722 -4.462 -0.151
H 2.254 2.367 0.633
C -0.691 -2.719 -1.390
H 2.183 2.552 2.405
C -0.475 -1.200 -1.423
SMILES: CC(C)[C@@]1([P@](C)C[N+](=O)[O-])C[C@H](CCO)CO1

45
C13H22N5O3PS
H 4.857 -0.444 -3.800
N 0.852 -1.266 1.689
H 1.886 -0.888 3.488
S 0.873 2.499 -1.476
O -3.417 0.718 0.695
C -1.946 0.238 -1.140
C 3.086 0.698 -4.286
O 1.488 3.701 -1.007
H -0.746 -2.958 2.966
H 1.263 1.879 -4.283
H 0.040 1.076 3.822
H -2.102 2.786 -1.301
H -1.840 0.669 -2.135
C -2.757 1.142 -0.242
H -2.378 -3.435 2.484
N 4.004 0.280 -2.100
C 2.105 1.536 -2.333
H 1.536 -1.367 0.953
P -0.225 -0.175 -0.582
C -0.042 0.113 3.321
N -0.850 0.231 2.110
H 3.157 0.548 -5.353
H 1.863 0.495 2.383
O -0.254 2.597 -2.374
H -2.117 -1.866 3.231
C 0.440 1.485 -0.107
C -1.461 -2.015 1.155
H -0.892 -2.776 -0.821
C -1.685 -2.596 2.548
C 4.032 0.145 -3.425
H -3.181 3.108 0.031
C 1.284 -0.357 2.752
N 3.027 0.996 -1.550
H -2.470 -0.712 -1.232
C 2.062 1.424 -3.719
H -1.720 -3.937 0.214
H -0.428 -0.624 4.031
H -2.414 -1.609 0.807
N -2.688 2.457 -0.552
C -1.001 -3.118 0.209
H 1.363 1.343 0.454
H -0.037 -3.512 0.534
H -0.254 2.074 0.494
H -1.850 0.251 2.259
C -0.463 -0.833 1.191
SMILES: CC(C)C1([P@@](CC(N)=O)CS(=O)(=O)c2cccnn2)NCCN1

38
C10H21NO4S2
H -1.212 0.066 -2.291
N -0.649 2.790 3.504
O 1.134 1.049 3.503
H -1.481 2.798 4.076
O -1.265 0.387 3.575
H 0.122 3.283 3.929
H 2.952 -1.124 -1.869
H -0.347 -3.821 -0.445
H -0.365 -0.840 1.357
H 1.413 -2.081 -0.622
C -0.511 -2.797 -0.114
C 0.389 -1.870 -0.940
C -1.230 0.102 -1.203
H 0.426 2.067 1.040
H -2.358 0.830 1.208
H 0.559 -3.301 -2.532
S -0.225 1.252 3.104
H -1.969 -0.627 -0.863
O 1.102 0.652 -2.931
C -1.662 1.485 -0.725
C 0.246 -0.090 0.857
C 2.941 -0.197 -1.306
C -0.264 1.276 1.325
H 3.673 0.500 -1.708
H -1.567 -2.576 -0.261
H -1.985 2.552 1.130
C 0.131 -0.357 -0.656
H -2.664 1.688 -1.102
H -1.003 2.251 -1.135
O 1.536 1.911 -0.853
C -1.662 1.566 0.797
H 1.272 -0.240 1.197
C 0.248 -2.263 -2.412
H -0.298 -2.764 0.952
H 3.130 -0.361 -0.249
S 1.399 0.646 -1.525
H -0.793 -2.196 -2.728
H 0.836 -1.643 -3.083
SMILES: CC(C)[C@@]1(S(C)(=O)=O)CCC[C@@H](S(N)(=O)=O)C1

48
C15H28O3S2
C 1.490 -1.136 0.108
H -0.711 -1.087 -1.333
C -1.021 -0.599 0.749
O -0.391 -1.171 3.675
H -0.718 4.163 -3.640
H -2.324 2.257 -0.495
H -0.887 0.375 -3.383
H 1.964 -2.682 -1.287
H 3.552 -0.995 -0.460
H 2.993 -1.706 3.031
H -2.649 1.609 -2.108
H -2.246 -0.380 -0.960
C -1.792 -1.911 0.971
C -0.138 0.875 -2.759
H -0.890 2.458 1.068
S 0.623 -1.644 2.771
H 2.041 -1.723 4.537
C -1.173 -0.282 -0.763
C 2.164 -1.257 3.562
C -1.691 0.488 1.608
C -1.873 2.047 -1.462
C -0.759 1.678 1.816
H 0.062 1.516 -0.734
H 0.542 2.114 -4.406
C 2.973 -0.990 0.463
H 1.305 -0.425 -0.699
O -1.466 3.295 -1.986
C 0.219 2.226 -3.369
H 0.736 0.221 -2.731
C 0.498 -0.656 1.207
H -1.372 -2.741 0.408
C -0.713 1.061 -1.354
H 1.044 2.674 -2.811
H -2.818 -1.758 0.632
H 1.502 -3.301 0.302
O 0.659 -3.043 2.438
C 1.281 -2.547 -0.447
H 2.275 -0.184 3.668
H -0.885 2.114 2.803
H -1.780 2.778 -3.954
H -1.933 0.062 2.577
H 3.321 -1.833 1.058
H -1.828 -2.195 2.018
H -2.624 0.802 1.136
H 0.274 -2.723 -0.812
H 3.199 -0.064 0.989
C -0.977 3.159 -3.309
S 0.939 1.060 1.666
SMILES: CC(C)[C@@]1(S(C)(=O)=O)SCC[C@@]1(C)C[C@H]1CCCOC1

48
C15H28O3S2
O 0.320 -3.969 1.820
S 1.057 2.457 -0.193
C -1.768 1.732 2.217
C 1.532 -4.540 1.359
O 1.645 2.196 1.094
H -1.705 3.766 -1.782
H 2.365 -4.171 1.973
H 0.258 1.031 2.335
H -2.810 0.213 0.291
H 1.869 -2.423 -1.337
C -0.708 0.660 2.008
H 0.339 4.533 -1.150
H -1.099 0.658 -3.601
C -1.265 2.993 -2.410
H 0.491 0.906 -2.876
C 0.615 -0.541 0.192
H 2.646 -2.260 0.229
H -2.059 -1.287 0.824
H -0.280 3.313 -2.746
C -0.539 0.637 -2.665
H -0.592 -2.226 2.177
C -1.194 1.636 -1.708
H 0.950 -0.323 -0.821
H -1.893 2.894 -3.296
C 1.777 -2.689 -0.282
H 0.985 -4.650 -0.702
C -0.644 0.308 0.511
H -1.956 -0.808 -0.862
H -0.561 -0.386 -2.297
O 1.774 2.053 -1.373
H 0.418 4.582 0.641
H -2.227 1.320 -1.554
H 1.170 -2.161 2.349
C 0.509 -2.063 0.303
C -1.943 -0.434 0.158
H 2.726 -4.632 -0.423
H 1.921 4.546 -0.329
C 0.346 -2.557 1.736
H 1.440 -5.613 1.514
H -0.955 -0.225 2.593
C -0.636 1.697 -0.252
H -0.344 -2.430 -0.274
C 0.883 4.221 -0.267
C 1.777 -4.201 -0.099
S -1.743 2.776 0.729
H -1.554 2.352 3.084
H 1.426 -0.204 0.840
H -2.766 1.313 2.321
SMILES: CC(C)[C@@]1(S(C)(=O)=O)SCC[C@]1(C)C[C@H]1CCCOC1